Enthalpies of isomers of C11H22N2O3S, calculated (isolated molecules, 298.15 K, ±1.1 kJ/mol):

isomer	relative enthalpy (kJ/mol)
O=S(=O)(NC1CCCCC1)[C@H]1CC[C@@H](CO)N1	12
O=S(=O)(NC1CCCCC1)[C@H]1CC[C@H](CO)N1	0